# Calculated electron affinities of radicals (isolated molecules, 298.15 K, machine-learned potential, ±1.8 kJ/mol)

| radical | anion | electron affinity (kJ/mol) |
| --- | --- | --- |
| CS(=O)[CH]CN=O | CS(=O)[CH-]CN=O | 203 |
| [CH2]S(=O)CCN=O | [CH2-]S(=O)CCN=O | 203 |